Enthalpies of homolysis (calculated, isolated molecules, 298.15 K, from a machine-learned potential, ±2 kJ/mol):

**N#CC=CC=CS**

{"bond": "C-C", "radicals_formed": "[C]#N + [CH]=CC=CS", "enthalpy_of_homolysis_kj_per_mol": 563}
{"bond": "C-C", "radicals_formed": "[CH]=CC#N + [CH]=CS", "enthalpy_of_homolysis_kj_per_mol": 507}
{"bond": "C-S", "radicals_formed": "[CH]=CC=CC#N + sulfanyl radical, [SH]", "enthalpy_of_homolysis_kj_per_mol": 370}
{"bond": "C-H", "radicals_formed": "N#C[C]=CC=CS + hydrogen atom, [H]", "enthalpy_of_homolysis_kj_per_mol": 454}
{"bond": "C-H", "radicals_formed": "N#CC=[C]C=CS + hydrogen atom, [H]", "enthalpy_of_homolysis_kj_per_mol": 427}
{"bond": "C-H", "radicals_formed": "N#CC=C[C]=CS + hydrogen atom, [H]", "enthalpy_of_homolysis_kj_per_mol": 427}
{"bond": "C-H", "radicals_formed": "N#CC=CC=[C]S + hydrogen atom, [H]", "enthalpy_of_homolysis_kj_per_mol": 445}
{"bond": "S-H", "radicals_formed": "N#CC=CC=C[S] + hydrogen atom, [H]", "enthalpy_of_homolysis_kj_per_mol": 331}

**CSC1(NO)CC(C(=O)CSc2cnnc3ccccc23)CS1**

{"bond": "C-S", "radicals_formed": "methyl radical, [CH3] + O=C(CSc1cnnc2ccccc12)C1CSC([S])(NO)C1", "enthalpy_of_homolysis_kj_per_mol": 301}
{"bond": "C-S", "radicals_formed": "C[S] + O=C(CSc1cnnc2ccccc12)C1CS[C](NO)C1", "enthalpy_of_homolysis_kj_per_mol": 285}
{"bond": "C-N", "radicals_formed": "CS[C]1CC(C(=O)CSc2cnnc3ccccc23)CS1 + [NH]O", "enthalpy_of_homolysis_kj_per_mol": 264}
{"bond": "N-O", "radicals_formed": "CSC1([NH])CC(C(=O)CSc2cnnc3ccccc23)CS1 + hydroxyl radical, [OH]", "enthalpy_of_homolysis_kj_per_mol": 259}
{"bond": "C-C", "radicals_formed": "CSC1(NO)C[CH]CS1 + O=[C]CSc1cnnc2ccccc12", "enthalpy_of_homolysis_kj_per_mol": 357}
{"bond": "C-C", "radicals_formed": "CSC1(NO)CC([C]=O)CS1 + [CH2]Sc1cnnc2ccccc12", "enthalpy_of_homolysis_kj_per_mol": 331}
{"bond": "C-S", "radicals_formed": "[CH2]C(=O)C1CSC(NO)(SC)C1 + [S]c1cnnc2ccccc12", "enthalpy_of_homolysis_kj_per_mol": 266}
{"bond": "C-S", "radicals_formed": "CSC1(NO)CC(C(=O)C[S])CS1 + [c]1cnnc2ccccc12", "enthalpy_of_homolysis_kj_per_mol": 363}
{"bond": "C-H", "radicals_formed": "[CH2]SC1(NO)CC(C(=O)CSc2cnnc3ccccc23)CS1 + hydrogen atom, [H]", "enthalpy_of_homolysis_kj_per_mol": 394}
{"bond": "N-H", "radicals_formed": "CSC1([N]O)CC(C(=O)CSc2cnnc3ccccc23)CS1 + hydrogen atom, [H]", "enthalpy_of_homolysis_kj_per_mol": 352}
{"bond": "O-H", "radicals_formed": "CSC1(N[O])CC(C(=O)CSc2cnnc3ccccc23)CS1 + hydrogen atom, [H]", "enthalpy_of_homolysis_kj_per_mol": 326}
{"bond": "C-H", "radicals_formed": "CSC1(NO)[CH]C(C(=O)CSc2cnnc3ccccc23)CS1 + hydrogen atom, [H]", "enthalpy_of_homolysis_kj_per_mol": 411}
{"bond": "C-H", "radicals_formed": "CSC1(NO)C[C](C(=O)CSc2cnnc3ccccc23)CS1 + hydrogen atom, [H]", "enthalpy_of_homolysis_kj_per_mol": 378}
{"bond": "C-H", "radicals_formed": "CSC1(NO)CC(C(=O)[CH]Sc2cnnc3ccccc23)CS1 + hydrogen atom, [H]", "enthalpy_of_homolysis_kj_per_mol": 364}
{"bond": "C-H", "radicals_formed": "CSC1(NO)CC(C(=O)CSc2[c]nnc3ccccc23)CS1 + hydrogen atom, [H]", "enthalpy_of_homolysis_kj_per_mol": 460}
{"bond": "C-H", "radicals_formed": "CSC1(NO)CC(C(=O)CSc2cnnc3[c]cccc23)CS1 + hydrogen atom, [H]", "enthalpy_of_homolysis_kj_per_mol": 483}
{"bond": "C-H", "radicals_formed": "CSC1(NO)CC(C(=O)CSc2cnnc3c[c]ccc23)CS1 + hydrogen atom, [H]", "enthalpy_of_homolysis_kj_per_mol": 473}
{"bond": "C-H", "radicals_formed": "CSC1(NO)CC(C(=O)CSc2cnnc3cc[c]cc23)CS1 + hydrogen atom, [H]", "enthalpy_of_homolysis_kj_per_mol": 474}
{"bond": "C-H", "radicals_formed": "CSC1(NO)CC(C(=O)CSc2cnnc3ccc[c]c23)CS1 + hydrogen atom, [H]", "enthalpy_of_homolysis_kj_per_mol": 477}
{"bond": "C-H", "radicals_formed": "CSC1(NO)CC(C(=O)CSc2cnnc3ccccc23)[CH]S1 + hydrogen atom, [H]", "enthalpy_of_homolysis_kj_per_mol": 377}

**O=Cc1cccc(NCO)c1**

{"bond": "C-C", "radicals_formed": "formyl radical, [CH]=O + OCNc1c[c]ccc1", "enthalpy_of_homolysis_kj_per_mol": 416}
{"bond": "C-N", "radicals_formed": "O=Cc1c[c]ccc1 + [NH]CO", "enthalpy_of_homolysis_kj_per_mol": 426}
{"bond": "C-N", "radicals_formed": "[NH]c1cccc(C=O)c1 + [CH2]O", "enthalpy_of_homolysis_kj_per_mol": 318}
{"bond": "C-O", "radicals_formed": "[CH2]Nc1cccc(C=O)c1 + hydroxyl radical, [OH]", "enthalpy_of_homolysis_kj_per_mol": 377}
{"bond": "C-H", "radicals_formed": "O=[C]c1cccc(NCO)c1 + hydrogen atom, [H]", "enthalpy_of_homolysis_kj_per_mol": 382}
{"bond": "C-H", "radicals_formed": "O=Cc1[c]ccc(NCO)c1 + hydrogen atom, [H]", "enthalpy_of_homolysis_kj_per_mol": 479}
{"bond": "C-H", "radicals_formed": "O=Cc1c[c]cc(NCO)c1 + hydrogen atom, [H]", "enthalpy_of_homolysis_kj_per_mol": 472}
{"bond": "C-H", "radicals_formed": "O=Cc1cc[c]c(NCO)c1 + hydrogen atom, [H]", "enthalpy_of_homolysis_kj_per_mol": 472}
{"bond": "N-H", "radicals_formed": "O=Cc1cccc([N]CO)c1 + hydrogen atom, [H]", "enthalpy_of_homolysis_kj_per_mol": 381}
{"bond": "C-H", "radicals_formed": "O=Cc1cccc(N[CH]O)c1 + hydrogen atom, [H]", "enthalpy_of_homolysis_kj_per_mol": 395}
{"bond": "O-H", "radicals_formed": "[O]CNc1cccc(C=O)c1 + hydrogen atom, [H]", "enthalpy_of_homolysis_kj_per_mol": 447}
{"bond": "C-H", "radicals_formed": "O=Cc1[c]c(NCO)ccc1 + hydrogen atom, [H]", "enthalpy_of_homolysis_kj_per_mol": 475}